Bonds broken and formed, calculated (isolated molecules, 298.15 K, bond dissociation enthalpies in kJ/mol, ±1.8 kJ/mol):

FCSCS + Br → FCSCBr + S; broken C-S in FCSCS 287.4, Br-H in Br 364.7; formed C-Br in FCSCBr 266.1, S-H in S 380.5; ΔH 652.1 - 646.6 = 5.5 kJ/mol